# Enthalpies of homolysis, computed (isolated molecules, 298.15 K, some bonds left out, ±0.03 eV)

## COC(=O)C1CN(S)CCO1

bond	radicals formed	enthalpy of homolysis (eV)
C-H	[CH2]OC(=O)C1CN(S)CCO1 + [H]	4.326
C-O	C[O] + O=[C]C1CN(S)CCO1	4.312
C-H	COC(=O)C1CN(S)C[CH]O1 + [H]	4.260
C-H	COC(=O)C1CN(S)[CH]CO1 + [H]	4.142
C-H	COC(=O)C1[CH]N(S)CCO1 + [H]	4.099
C-C	CO[C]=O + SN1C[CH]OCC1	3.842
C-O	[CH3] + [O]C(=O)C1CN(S)CCO1	3.834
S-H	COC(=O)C1CN([S])CCO1 + [H]	3.083
N-S	COC(=O)C1C[N]CCO1 + [SH]	2.722

## Fc1ccc(C=CC=CC2CO2)cc1

bond	radicals formed	enthalpy of homolysis (eV)
C-F	[F] + [c]1ccc(C=CC=CC2CO2)cc1	5.494
C-C	Fc1cc[c]cc1 + [CH]=CC=CC1CO1	5.184
C-C	[CH]=Cc1ccc(F)cc1 + [CH]=CC1CO1	5.149
C-H	Fc1[c]cc(C=CC=CC2CO2)cc1 + [H]	4.989
C-H	Fc1c[c]c(C=CC=CC2CO2)cc1 + [H]	4.870
C-H	Fc1ccc(C=CC=[C]C2CO2)cc1 + [H]	4.805
C-H	Fc1ccc(C=[C]C=CC2CO2)cc1 + [H]	4.744
C-C	[CH]=CC=Cc1ccc(F)cc1 + [CH]1CO1	4.735
C-H	Fc1ccc([C]=CC=CC2CO2)cc1 + [H]	4.582
C-H	Fc1ccc(C=CC=CC2[CH]O2)cc1 + [H]	4.469
C-H	Fc1ccc(C=C[C]=CC2CO2)cc1 + [H]	4.276
C-H	Fc1ccc(C=CC=C[C]2CO2)cc1 + [H]	3.711

## c1nnc2cc3c(cc2n1)SCCC3

bond	radicals formed	enthalpy of homolysis (eV)
C-H	[c]1c2c(cc3nncnc13)CCCS2 + [H]	4.999
C-H	[c]1c2c(cc3ncnnc13)SCCC2 + [H]	4.966
C-H	[c]1nnc2cc3c(cc2n1)SCCC3 + [H]	4.766
C-H	[CH]1CSc2cc3ncnnc3cc2C1 + [H]	4.297
C-H	[CH]1CCc2cc3nncnc3cc2S1 + [H]	3.969
C-H	[CH]1CCSc2cc3ncnnc3cc21 + [H]	3.675